Torsional energies, computed (gas phase, the rest relaxed at each angle, atoms numbered as in the SMILES, hydrogens last, machine-learned potential, ±0.004 eV)

**CS(=O)(=O)/C=C/C1CC1**

| C1-S2-C5-C6 angle (degrees) | energy (eV) |
| --- | --- |
| -165 | 0.145 |
| -150 | 0.080 |
| -135 | 0.027 |
| -120 | 0.000 |
| -105 | 0.002 |
| -90 | 0.030 |
| -75 | 0.072 |
| -60 | 0.113 |
| -45 | 0.137 |
| -30 | 0.139 |
| -15 | 0.130 |
| 0 | 0.128 |
| 15 | 0.130 |
| 30 | 0.139 |
| 45 | 0.137 |
| 60 | 0.113 |
| 75 | 0.072 |
| 90 | 0.030 |
| 105 | 0.002 |
| 120 | 0.000 |
| 135 | 0.027 |
| 150 | 0.080 |
| 165 | 0.145 |
| 180 | 0.185 |

**FC[C@@H]1CSCS1**

| F1-C2-C3-C4 angle (degrees) | energy (eV) |
| --- | --- |
| -165 | 0.096 |
| -150 | 0.143 |
| -135 | 0.189 |
| -120 | 0.200 |
| -105 | 0.149 |
| -90 | 0.073 |
| -75 | 0.014 |
| -60 | 0.000 |
| -45 | 0.042 |
| -30 | 0.143 |
| -15 | 0.208 |
| 0 | 0.233 |
| 15 | 0.206 |
| 30 | 0.134 |
| 45 | 0.081 |
| 60 | 0.072 |
| 75 | 0.143 |
| 90 | 0.183 |
| 105 | 0.247 |
| 120 | 0.274 |
| 135 | 0.241 |
| 150 | 0.171 |
| 165 | 0.104 |
| 180 | 0.057 |

**FC(F)C1C=CNC=C1**

| F1-C2-C4-C5 angle (degrees) | energy (eV) |
| --- | --- |
| -165 | 0.019 |
| -150 | 0.086 |
| -135 | 0.163 |
| -120 | 0.207 |
| -105 | 0.176 |
| -90 | 0.114 |
| -75 | 0.063 |
| -60 | 0.052 |
| -45 | 0.085 |
| -30 | 0.161 |
| -15 | 0.244 |
| 0 | 0.287 |
| 15 | 0.244 |
| 30 | 0.161 |
| 45 | 0.085 |
| 60 | 0.052 |
| 75 | 0.063 |
| 90 | 0.114 |
| 105 | 0.176 |
| 120 | 0.207 |
| 135 | 0.163 |
| 150 | 0.086 |
| 165 | 0.019 |
| 180 | 0.000 |